**Conformers of N#CCSCBr, calculated (gas phase, atoms numbered as in the SMILES, hydrogens last, ±0.4 kJ/mol)**

conformer: shape | ΔE (kJ/mol)
1: C2-C3-S4-C5 -59°; C3-S4-C5-Br6 -65° | 0.0
2: C2-C3-S4-C5 179°; C3-S4-C5-Br6 67° | 8.9
3: C2-C3-S4-C5 89°; C3-S4-C5-Br6 -68° | 12.8
4: C2-C3-S4-C5 59°; C3-S4-C5-Br6 179° | 14.3
5: C2-C3-S4-C5 180°; C3-S4-C5-Br6 -180° | 22.9